**Enthalpies of isomers, calculated (isolated molecules, 298.15 K)**

C7H12F3N3O (±0.2 kcal/mol)

| isomer | enthalpy above the lowest of these (kcal/mol) |
| --- | --- |
| N[C@@]1(/C=N/O)CCCCN1C(F)(F)F | 0.0 |
| N[C@@]1(/C=N\O)CCCCN1C(F)(F)F | 3.0 |

C10H12OS2 (±0.2 kcal/mol)

| isomer | enthalpy above the lowest of these (kcal/mol) |
| --- | --- |
| C[S@@](=O)C1=CCC[C@H]1c1cccs1 | 0.0 |
| C[S@@](=O)C1=CCC[C@@H]1c1cccs1 | 0.1 |

C5H11NO2S (±0.4 kcal/mol)

| isomer | enthalpy above the lowest of these (kcal/mol) |
| --- | --- |
| CC[C@@H]1N[C@H]1S(C)(=O)=O | 0.0 |
| CC[N@@]1C[C@@H]1S(C)(=O)=O | 7.0 |
| C[S@@](=O)[C@@H]1N[C@H]1CCO | 14.2 |
| COC[N@@]1C[C@@H]1[S@@](C)=O | 31.7 |

C8H9NO3 (±0.5 kcal/mol)

| isomer | enthalpy above the lowest of these (kcal/mol) |
| --- | --- |
| N[C@@H](Oc1ccccc1)C(=O)O | 0.0 |
| CC(=O)O[C@@H]1CC[C@@H](C#N)C1=O | 5.2 |
| COC(=O)[C@@H]1CC[C@@H](C#N)C1=O | 8.5 |
| O=C(O)CNOc1ccccc1 | 33.8 |

C11H9F2NO (±0.7 kcal/mol)

| isomer | enthalpy above the lowest of these (kcal/mol) |
| --- | --- |
| N#Cc1ccc(CC(=O)CC(F)F)cc1 | 0.0 |
| COc1cc(C(F)F)c2cccnc2c1 | 1.9 |
| N#Cc1ccc(C[C@@H](C=O)C(F)F)cc1 | 5.9 |
| FC(F)c1ccc(Oc2ccccc2)[nH]1 | 10.5 |
| Cc1ccc(-c2cc(C(F)F)no2)cc1 | 23.5 |
| C=C/C=C(/C(=O)c1ccncc1)C(F)F | 27.1 |
| FC(F)c1cc(Cc2ccccc2)on1 | 27.4 |
| C=C/C=C(/C(=O)C(F)F)c1ccncc1 | 29.1 |

C3H9N (±0.2 kcal/mol)

| isomer | enthalpy above the lowest of these (kcal/mol) |
| --- | --- |
| CC(C)N | 0.0 |
| CCCN | 3.5 |
| CCNC | 9.7 |

C4H5ClF3NO (±0.5 kcal/mol)

| isomer | enthalpy above the lowest of these (kcal/mol) |
| --- | --- |
| O=C(CC(F)(F)F)NCCl | 0.0 |
| C/N=C(\CCl)OC(F)(F)F | 25.0 |

C13H18FN (±0.2 kcal/mol)

| isomer | enthalpy above the lowest of these (kcal/mol) |
| --- | --- |
| C/N=C(\Cc1ccc(F)cc1)C(C)(C)C | 0.0 |
| C/N=C(/Cc1ccc(F)cc1)C(C)(C)C | 5.2 |